**Isomers (computed, gas phase, 298.15 K)**

C8H14O3S (±0.2 kcal/mol):

| isomer | relative enthalpy (kcal/mol) |
| --- | --- |
| CS(=O)(=O)C/C(O)=C\C1CCC1 | 1.5 |
| CS(=O)(=O)C/C(O)=C/C1CCC1 | 0.0 |

C13H12O2 (±0.2 kcal/mol):

| isomer | relative enthalpy (kcal/mol) |
| --- | --- |
| C#CCC(=O)/C=C\[C@H](O)c1ccccc1 | 0.7 |
| C#CCC(=O)/C=C/[C@H](O)c1ccccc1 | 0.0 |

C9H14O3 (±0.2 kcal/mol):

| isomer | relative enthalpy (kcal/mol) |
| --- | --- |
| COC(=O)[C@H](C=O)/C=C\C(C)C | 0.9 |
| COC(=O)[C@H](C=O)/C=C/C(C)C | 0.0 |

C7H13N3OSSi (±0.6 kcal/mol):

| isomer | relative enthalpy (kcal/mol) |
| --- | --- |
| C[Si](C)(C)c1cc(NO)nc(S)n1 | 18.3 |
| CC(=O)C[Si](C)(C)Cc1nnsn1 | 0.0 |

C12H22N2O2SSi (±0.3 kcal/mol):

| isomer | relative enthalpy (kcal/mol) |
| --- | --- |
| CO[C@]1(Cn2ccnc2)CC[C@](S)([Si](C)(C)C)O1 | 0.8 |
| CO[C@]1(Cn2ccnc2)CC[C@@](S)([Si](C)(C)C)O1 | 0.0 |

C9H10S (±0.2 kcal/mol):

| isomer | relative enthalpy (kcal/mol) |
| --- | --- |
| S[C@H]1C[C@H]1c1ccccc1 | 0.4 |
| S[C@H]1C[C@@H]1c1ccccc1 | 0.0 |

C11H11FO (±0.2 kcal/mol):

| isomer | relative enthalpy (kcal/mol) |
| --- | --- |
| O=C[C@H](/C=C/F)Cc1ccccc1 | 0.6 |
| O=C[C@H](/C=C\F)Cc1ccccc1 | 0.0 |

C6H8O3 (±0.4 kcal/mol):

| isomer | relative enthalpy (kcal/mol) |
| --- | --- |
| COCC1=C[C@H]1C(=O)O | 73.4 |
| COC(=O)[C@H]1C=C1CO | 72.5 |
| O=C(O)CC1=C[C@H]1CO | 63.7 |
| COC(=O)C1=C[C@H](O)C1 | 51.8 |
| CO[C@H]1C=C(C(=O)O)C1 | 51.6 |
| O=C(O)C1=C[C@H](CO)C1 | 42.5 |
| CC(=O)O[C@H]1C=C(O)C1 | 42.1 |
| CC[C@H]1CC(=O)OC1=O | 0.0 |